## Computed proton affinities (isolated molecules, 298.15 K, ±2 kJ/mol)

### CC(=O)c1nc(C(C)C)cs1

ion formed: atom | proton affinity (kJ/mol)
CC(=O)c1[nH+]c(C(C)C)cs1: N | 917.2
CC(=[OH+])c1nc(C(C)C)cs1: O | 866.7

### C=CC1CCCC(O)C1

C=CC1CCCC([OH2+])C1: O | 832.0

### COC(=O)N1CC([N+](=O)[O-])CC1=O

COC(=O)N1CC([N+](=O)[O-])CC1=[OH+]: O | 877.1
COC(=[OH+])N1CC([N+](=O)[O-])CC1=O: O | 873.2

### C=COC(C=CC(=O)O)CC

C=COC(C=CC(O)=[OH+])CC: O | 866.1
C=C[OH+]C(C=CC(=O)O)CC: O | 793.5

### CSc1cc(-c2ccc(Cl)cc2)n[nH]1

CSc1cc(-c2ccc(Cl)cc2)[nH+][nH]1: N | 920.6
C[SH+]c1cc(-c2ccc(Cl)cc2)n[nH]1: S | 792.8

### C#CC1CC(F)C(OCc2ccc3ncoc3c2)CCO1

C#CC1CC(F)C(OCc2ccc3[nH+]coc3c2)CCO1: N | 902.4
C#CC1CC(F)C([OH+]Cc2ccc3ncoc3c2)CCO1: O | 867.9
C#CC1CC(F)C(OCc2ccc3ncoc3c2)CC[OH+]1: O | 862.6